Vibrations, computed (isolated molecules, harmonic)

methyl nitrate (CO[N+](=O)[O-]), CH3NO3

Frequencies (harmonic, cm-1): 139, 225, 354, 586, 677, 778, 877, 1053, 1182, 1207, 1321, 1469, 1489, 1510, 1706, 3072, 3165, 3182
Zero-point energy: 144 kJ/mol
Entropy at 298.15 K (vibrations below 60 cm^-1 counted as 60): 297.8 J/(mol K)
Rotational constants (GHz): 11.924, 4.765, 3.480

CN(C)c1cccc(OCF)c1, C9H12FNO

Frequencies (harmonic, cm-1): 43, 63, 118, 131, 167, 177, 212, 229, 290, 327, 345, 420, 467, 495, 533, 557, 627, 645, 698, 719, 771, 851, 863, 882, 977, 992, 1017, 1034, 1086, 1123, 1135, 1138, 1158, 1180, 1196, 1201, 1251, 1280, 1316, 1347, 1356, 1386, 1449, 1454, 1482, 1494, 1499, 1505, 1522, 1531, 1537, 1545, 1628, 1666, 2985, 2991, 3066, 3087, 3089, 3135, 3144, 3156, 3189, 3228, 3232, 3232
Zero-point energy: 524 kJ/mol
Entropy at 298.15 K (vibrations below 60 cm^-1 counted as 60): 445.3 J/(mol K)
Rotational constants (GHz): 2.232, 0.481, 0.407

Br[C@H]1CCCC[C@H]1Br, C6H10Br2

Frequencies (harmonic, cm-1): 92, 122, 166, 243, 251, 291, 358, 461, 482, 496, 673, 721, 825, 847, 892, 916, 924, 1006, 1047, 1078, 1096, 1103, 1158, 1200, 1225, 1236, 1291, 1296, 1331, 1346, 1370, 1385, 1391, 1394, 1482, 1492, 1495, 1507, 3018, 3022, 3050, 3057, 3066, 3086, 3097, 3102, 3112, 3123
Zero-point energy: 397 kJ/mol
Entropy at 298.15 K (vibrations below 60 cm^-1 counted as 60): 388.3 J/(mol K)
Rotational constants (GHz): 1.177, 0.747, 0.520